Enthalpies of isomers of C11H12O2S (computed, isolated molecules, 298.15 K, machine-learned potential, ±0.01 eV)

isomer: ΔH relative to the lowest isomer listed (eV)
O=C(O)[C@H]1CCC=C[C@@H]1c1cccs1: 0.000
O=C(O)[C@H]1CCC=C[C@H]1c1cccs1: 0.030